Electron affinities of radicals, computed (isolated molecules, 298.15 K, ±0.5 kcal/mol)

radical,anion,electron affinity (kcal/mol)
CS(=O)(=O)[C]1C=CCC1,CS(=O)(=O)[C-]1C=CCC1,36.2
[CH2]S(=O)(=O)C1C=CCC1,[CH2-]S(=O)(=O)C1C=CCC1,52.4